Calculated enthalpies of isomers of C7H9FO3 (isolated molecules, 298.15 K, ±0.2 kcal/mol)

| isomer | ΔH relative to the lowest isomer listed (kcal/mol) |
| --- | --- |
| O[C@@H](Cc1ccco1)[C@H](O)F | 0.0 |
| O[C@H](F)[C@H](O)Cc1ccco1 | 0.4 |